Bond strengths, computed (gas phase, 298.15 K, some bonds left out, ±1.9 kJ/mol):

**CC(=O)NC(C)CO**

bond: radicals formed; bond dissociation enthalpy (kJ/mol)
C-C: C[CH]NC(C)=O + [CH2]O; 344.8
C-C: CC(=O)N[CH]CO + methyl radical, [CH3]; 352.8
C-C: methyl radical, [CH3] + CC(CO)N[C]=O; 372.6
C-H: CC(=O)NC(C)[CH]O + hydrogen atom, [H]; 387.6
C-H: C[C](CO)NC(C)=O + hydrogen atom, [H]; 389.3
C-O: [CH2]C(C)NC(C)=O + hydroxyl radical, [OH]; 403.5
C-N: acetyl radical, C[C]=O + CC([NH])CO; 403.9
C-N: CC([NH])=O + C[CH]CO; 409.3
C-H: [CH2]C(=O)NC(C)CO + hydrogen atom, [H]; 412.5
C-H: [CH2]C(CO)NC(C)=O + hydrogen atom, [H]; 428.1
O-H: CC(=O)NC(C)C[O] + hydrogen atom, [H]; 442.0
N-H: CC(=O)[N]C(C)CO + hydrogen atom, [H]; 448.0

**CC(C)(C)CCCCO**

C-C: tert-butyl radical, C[C](C)C + [CH2]CCCO; 359.3
C-C: [CH2]CCC(C)(C)C + [CH2]O; 361.1
C-C: methyl radical, [CH3] + C[C](C)CCCCO; 363.5
C-C: [CH2]CC(C)(C)C + [CH2]CO; 370.2
C-C: [CH2]C(C)(C)C + [CH2]CCO; 371.4
C-O: [CH2]CCCC(C)(C)C + hydroxyl radical, [OH]; 393.4
C-H: CC(C)(C)CCC[CH]O + hydrogen atom, [H]; 397.5
C-H: CC(C)(C)C[CH]CCO + hydrogen atom, [H]; 408.8
C-H: CC(C)(C)[CH]CCCO + hydrogen atom, [H]; 415.2
C-H: CC(C)(C)CC[CH]CO + hydrogen atom, [H]; 416.4
C-H: [CH2]C(C)(C)CCCCO + hydrogen atom, [H]; 427.7
O-H: CC(C)(C)CCCC[O] + hydrogen atom, [H]; 437.6

**O=C(O)NF**

F-N: [NH]C(=O)O + fluorine atom, [F]; 292.5
C-N: O=[C]O + [NH]F; 339.6
N-H: O=C(O)[N]F + hydrogen atom, [H]; 393.8
O-H: [O]C(=O)NF + hydrogen atom, [H]; 468.2

**CCC=CC=C=O**

C-C: methyl radical, [CH3] + [CH2]C=CC=C=O; 297.5
C-H: C[CH]C=CC=C=O + hydrogen atom, [H]; 340.1
C-H: CCC=C[C]=C=O + hydrogen atom, [H]; 395.2
C-C: ethyl radical, [CH2]C + [CH]=CC=C=O; 423.4
C-H: [CH2]CC=CC=C=O + hydrogen atom, [H]; 427.2
C-H: CCC=[C]C=C=O + hydrogen atom, [H]; 443.2
C-C: [CH]=CCC + [CH]=C=O; 449.2
C-H: CC[C]=CC=C=O + hydrogen atom, [H]; 457.0

**O=CCC=CCC(=O)O**

C-C: formyl radical, [CH]=O + [CH2]C=CCC(=O)O; 287.8
C-C: [CH2]C=CCC=O + O=[C]O; 326.3
C-H: O=C[CH]C=CCC(=O)O + hydrogen atom, [H]; 333.8
C-H: O=CCC=C[CH]C(=O)O + hydrogen atom, [H]; 340.3
C-H: O=[C]CC=CCC(=O)O + hydrogen atom, [H]; 373.2
C-C: [CH2]C=O + [CH]=CCC(=O)O; 393.6
C-C: [CH]=CCC=O + [CH2]C(=O)O; 406.6
C-O: O=[C]CC=CCC=O + hydroxyl radical, [OH]; 457.1
C-H: O=CC[C]=CCC(=O)O + hydrogen atom, [H]; 458.5
O-H: [O]C(=O)CC=CCC=O + hydrogen atom, [H]; 459.3
C-H: O=CCC=[C]CC(=O)O + hydrogen atom, [H]; 462.0

**C=CCOc1cnsn1**

C-O: allyl radical, [CH2]C=C + [O]c1cnsn1; 232.6
C-H: C=C[CH]Oc1cnsn1 + hydrogen atom, [H]; 348.3
C-C: vinyl radical, [CH]=C + [CH2]Oc1cnsn1; 415.6
C-O: C=CC[O] + [c]1cnsn1; 444.7
C-H: C=[C]COc1cnsn1 + hydrogen atom, [H]; 458.8
C-H: [CH]=CCOc1cnsn1 + hydrogen atom, [H]; 467.2
C-H: C=CCOc1[c]nsn1 + hydrogen atom, [H]; 476.1

**C1COC(C2CO2)C1**

C-H: C1CO[C](C2CO2)C1 + hydrogen atom, [H]; 381.5
C-C: [CH]1CCCO1 + [CH]1CO1; 384.9
C-H: [CH]1CCC(C2CO2)O1 + hydrogen atom, [H]; 394.0
C-H: [CH]1COC(C2CO2)C1 + hydrogen atom, [H]; 413.5
C-H: [CH]1CCOC1C1CO1 + hydrogen atom, [H]; 416.5
C-H: C1COC([C]2CO2)C1 + hydrogen atom, [H]; 429.2
C-H: [CH]1OC1C1CCCO1 + hydrogen atom, [H]; 435.9

**CC(=O)C[Si](C)(C)C**

C-C: methyl radical, [CH3] + C[Si](C)(C)C[C]=O; 350.4
C-C: acetyl radical, C[C]=O + [CH2][Si](C)(C)C; 352.7
C-Si: [CH2]C(C)=O + C[Si](C)C; 368.6
C-Si: CC(=O)C[Si](C)C + methyl radical, [CH3]; 387.6
C-H: CC(=O)[CH][Si](C)(C)C + hydrogen atom, [H]; 396.7
C-H: [CH2]C(=O)C[Si](C)(C)C + hydrogen atom, [H]; 403.7
C-H: [CH2][Si](C)(C)CC(C)=O + hydrogen atom, [H]; 423.5